## Enthalpies of homolysis of CC(=O)CC(O)C(N)=O, calculated (isolated molecules, 298.15 K, machine-learned potential, ±2 kJ/mol)

bond	radicals formed	enthalpy of homolysis (kJ/mol)
N-H	CC(=O)CC(O)C([NH])=O + [H]	486.0
O-H	CC(=O)CC([O])C(N)=O + [H]	450.2
C-N	CC(=O)CC(O)[C]=O + [NH2]	431.3
C-H	[CH2]C(=O)CC(O)C(N)=O + [H]	404.6
C-O	CC(=O)C[CH]C(N)=O + [OH]	394.4
C-H	CC(=O)[CH]C(O)C(N)=O + [H]	385.8
C-C	C[C]=O + [CH2]C(O)C(N)=O	367.1
C-C	[CH3] + NC(=O)C(O)C[C]=O	363.1
C-C	CC(=O)C[CH]O + N[C]=O	359.7
C-H	CC(=O)C[C](O)C(N)=O + [H]	354.6
C-C	[CH2]C(C)=O + NC(=O)[CH]O	309.9